**Bond dissociation enthalpies, computed (isolated molecules, 298.15 K, some bonds left out, ±0.5 kcal/mol)**

**C#Cc1nccnn1**

| bond | radicals formed | bond dissociation enthalpy (kcal/mol) |
| --- | --- | --- |
| C-C | [C]#C + [c]1nccnn1 | 133.8 |
| C-H | [C]#Cc1nccnn1 + hydrogen atom ([H]) | 134.2 |
| C-H | C#Cc1n[c]cnn1 + hydrogen atom ([H]) | 105.3 |
| C-H | C#Cc1nc[c]nn1 + hydrogen atom ([H]) | 109.8 |

**C=CN(C)CC(=O)O**

| bond | radicals formed | bond dissociation enthalpy (kcal/mol) |
| --- | --- | --- |
| C-N | vinyl radical ([CH]=C) + C[N]CC(=O)O | 94.8 |
| C-N | C=C[N]CC(=O)O + methyl radical ([CH3]) | 70.8 |
| C-N | C=C[N]C + [CH2]C(=O)O | 64.7 |
| C-C | [CH2]N(C)C=C + O=[C]O | 81.7 |
| C-O | C=CN(C)C[C]=O + hydroxyl radical ([OH]) | 107.6 |
| C-H | [CH]=CN(C)CC(=O)O + hydrogen atom ([H]) | 112.5 |
| C-H | C=[C]N(C)CC(=O)O + hydrogen atom ([H]) | 107.1 |
| C-H | [CH2]N(C=C)CC(=O)O + hydrogen atom ([H]) | 92.5 |
| C-H | C=CN(C)[CH]C(=O)O + hydrogen atom ([H]) | 80.1 |

**CBC(N)=O**

| bond | radicals formed | bond dissociation enthalpy (kcal/mol) |
| --- | --- | --- |
| C-B | [BH]C + N[C]=O | 94.4 |
| C-N | CB[C]=O + amino radical ([NH2]) | 70.5 |
| C-H | [CH2]BC(N)=O + hydrogen atom ([H]) | 95.1 |
| B-H | C[B]C(N)=O + hydrogen atom ([H]) | 101.7 |
| N-H | CBC([NH])=O + hydrogen atom ([H]) | 112.9 |

**CCCCC(Br)SC**

| bond | radicals formed | bond dissociation enthalpy (kcal/mol) |
| --- | --- | --- |
| C-C | methyl radical ([CH3]) + [CH2]CCC(Br)SC | 89.7 |
| C-C | ethyl radical ([CH2]C) + [CH2]CC(Br)SC | 89.0 |
| C-C | [CH2]CC + [CH2]C(Br)SC | 87.6 |
| C-C | [CH2]CCC + CS[CH]Br | 83.8 |
| C-Br | CCCC[CH]SC + bromine atom ([Br]) | 64.5 |
| C-S | CCCC[CH]Br + C[S] | 71.9 |
| C-S | CCCCC([S])Br + methyl radical ([CH3]) | 75.6 |
| C-H | [CH2]CCCC(Br)SC + hydrogen atom ([H]) | 101.6 |
| C-H | C[CH]CCC(Br)SC + hydrogen atom ([H]) | 98.3 |
| C-H | CC[CH]CC(Br)SC + hydrogen atom ([H]) | 99.3 |
| C-H | CCC[CH]C(Br)SC + hydrogen atom ([H]) | 96.3 |
| C-H | CCCC[C](Br)SC + hydrogen atom ([H]) | 92.0 |
| C-H | [CH2]SC(Br)CCCC + hydrogen atom ([H]) | 95.4 |

**CB(C)CC(C)(C)C**

| bond | radicals formed | bond dissociation enthalpy (kcal/mol) |
| --- | --- | --- |
| C-B | methyl radical ([CH3]) + C[B]CC(C)(C)C | 100.9 |
| C-B | C[B]C + [CH2]C(C)(C)C | 99.5 |
| C-C | [CH2]B(C)C + tert-butyl radical (C[C](C)C) | 77.3 |
| C-C | CB(C)C[C](C)C + methyl radical ([CH3]) | 81.2 |
| C-H | [CH2]B(C)CC(C)(C)C + hydrogen atom ([H]) | 95.8 |
| C-H | CB(C)[CH]C(C)(C)C + hydrogen atom ([H]) | 92.1 |
| C-H | [CH2]C(C)(C)CB(C)C + hydrogen atom ([H]) | 101.4 |

**COCC(O)C(C)O**

| bond | radicals formed | bond dissociation enthalpy (kcal/mol) |
| --- | --- | --- |
| C-O | methyl radical ([CH3]) + CC(O)C(O)C[O] | 83.7 |
| C-O | methoxy radical (C[O]) + [CH2]C(O)C(C)O | 87.8 |
| C-C | [CH2]OC + CC(O)[CH]O | 86.1 |
| C-O | COC[CH]C(C)O + hydroxyl radical ([OH]) | 98.1 |
| C-C | COC[CH]O + C[CH]O | 85.0 |
| C-C | COCC(O)[CH]O + methyl radical ([CH3]) | 87.2 |
| C-O | C[CH]C(O)COC + hydroxyl radical ([OH]) | 98.1 |
| C-H | [CH2]OCC(O)C(C)O + hydrogen atom ([H]) | 97.0 |
| C-H | CO[CH]C(O)C(C)O + hydrogen atom ([H]) | 96.3 |
| C-H | COC[C](O)C(C)O + hydrogen atom ([H]) | 95.7 |
| O-H | COCC([O])C(C)O + hydrogen atom ([H]) | 108.9 |
| C-H | COCC(O)[C](C)O + hydrogen atom ([H]) | 93.9 |
| C-H | [CH2]C(O)C(O)COC + hydrogen atom ([H]) | 102.4 |
| O-H | COCC(O)C(C)[O] + hydrogen atom ([H]) | 107.5 |

**COC1C(=O)NC1C=O**

| bond | radicals formed | bond dissociation enthalpy (kcal/mol) |
| --- | --- | --- |
| C-O | methyl radical ([CH3]) + [O]C1C(=O)NC1C=O | 81.0 |
| C-O | methoxy radical (C[O]) + O=CC1[CH]C(=O)N1 | 85.4 |
| C-C | COC1[CH]NC1=O + formyl radical ([CH]=O) | 81.5 |
| C-H | [CH2]OC1C(=O)NC1C=O + hydrogen atom ([H]) | 97.9 |
| C-H | CO[C]1C(=O)NC1C=O + hydrogen atom ([H]) | 90.6 |
| C-H | COC1[C](C=O)NC1=O + hydrogen atom ([H]) | 84.8 |
| C-H | COC1C(=O)NC1[C]=O + hydrogen atom ([H]) | 90.3 |

**COCn1cccc1**

| bond | radicals formed | bond dissociation enthalpy (kcal/mol) |
| --- | --- | --- |
| C-O | methyl radical ([CH3]) + [O]Cn1cccc1 | 85.3 |
| C-O | methoxy radical (C[O]) + [CH2]n1cccc1 | 81.8 |
| C-N | [CH2]OC + C1=C[N]C=C1 | 80.1 |
| C-H | [CH2]OCn1cccc1 + hydrogen atom ([H]) | 97.5 |
| C-H | CO[CH]n1cccc1 + hydrogen atom ([H]) | 94.7 |
| C-H | COCn1[c]ccc1 + hydrogen atom ([H]) | 119.7 |
| C-H | COCn1c[c]cc1 + hydrogen atom ([H]) | 119.1 |